# Conformers of CN(C)/C=C/C=C\C=C\S (calculated, gas phase, atoms numbered as in the SMILES, hydrogens last, machine-learned potential, ±0.4 kJ/mol)

conformer: shape | relative energy (kJ/mol)
1: C1-N2-C4-C5 -9°; C4-C5-C6-C7 179°; C6-C7-C8-C9 179°; C8-C9-S10-H23 0° | 0.00
2: C1-N2-C4-C5 -9°; C4-C5-C6-C7 179°; C6-C7-C8-C9 179°; C8-C9-S10-H23 -179° | 0.98
3: C1-N2-C4-C5 6°; C4-C5-C6-C7 -38°; C6-C7-C8-C9 174°; C8-C9-S10-H23 -2° | 12.18
4: C1-N2-C4-C5 -149°; C4-C5-C6-C7 -178°; C6-C7-C8-C9 37°; C8-C9-S10-H23 3° | 12.28
5: C1-N2-C4-C5 -151°; C4-C5-C6-C7 177°; C6-C7-C8-C9 -38°; C8-C9-S10-H23 147° | 12.43